# Electron affinities of radicals (calculated, gas phase, 298.15 K, ±3 kJ/mol)

radical: anion; electron affinity (kJ/mol)
C1=NC(Cc2cccc3n[nH]cc23)=N[N]1: c1cc(Cc2nc[n-]n2)c2c[nH]nc2c1; 346.3
C1=c2c(Cc3nc[nH]n3)cccc2=N[N]1: c1cc(Cc2nc[nH]n2)c2c[n-]nc2c1; 264.8